# Calculated deprotonation enthalpies of CC(C)(C)C(N)C(=O)OCN (isolated molecules, 298.15 K, ±2 kJ/mol)

ion formed	atom	deprotonation enthalpy (kJ/mol)
CC(C)(C)[C-](N)C(=O)OCN	C	1577.8
CC(C)(C)C([NH-])C(=O)OCN	N	1602.4